Calculated positions (Å) and forces (kcal/mol/Å, ±0.2), one bond to hydrogen stretched or pressed. Atoms in the order of the SMILES, hydrogens last

molecule	bond	relaxed length (Å)	length (Å)	force on H, away from its neighbour (kcal/mol/Å)	energy above the relaxed shape (kcal/mol)
COC(=O)C[C@@H](C=O)CN	C1–H11	1.087	0.956	149.9	8.6

COC(=O)C[C@@H](C=O)CN

Positions:
C1 1.367 -3.349 0.263
O2 0.927 -2.120 0.849
C3 0.107 -1.395 0.075
O4 -0.231 -1.732 -1.033
C5 -0.336 -0.142 0.782
C6 -1.012 0.841 -0.165
C7 -1.841 1.817 0.627
O8 -1.799 3.018 0.502
C9 -0.027 1.549 -1.087
N10 0.960 2.292 -0.307
H11 0.621 -3.918 0.080
H12 2.025 -3.802 0.995
H13 1.900 -3.155 -0.664
H14 -1.013 -0.453 1.582
H15 0.530 0.319 1.255
H16 -1.722 0.274 -0.777
H17 -2.533 1.359 1.359
H18 0.490 0.794 -1.677
H19 -0.593 2.179 -1.780
H20 1.741 2.555 -0.889
H21 0.541 3.146 0.034

Forces:
C1 114.1 83.4 25.4
O2 -0.5 3.2 1.3
C3 0.0 -1.2 0.1
O4 0.3 0.1 0.4
C5 1.2 0.4 0.2
C6 0.1 0.5 -0.2
C7 0.2 0.7 -0.2
O8 0.0 -0.8 0.1
C9 -0.2 0.4 -0.3
N10 0.1 -0.2 0.1
H11 -117.8 -88.4 -28.0
H12 1.5 1.3 -0.2
H13 2.1 1.2 1.0
H14 -0.3 -0.2 0.3
H15 -0.5 0.0 -0.3
H16 -0.3 -0.2 -0.3
H17 -0.2 0.0 0.2
H18 0.1 -0.3 -0.1
H19 0.1 -0.2 0.3
H20 0.1 -0.1 -0.2
H21 -0.2 0.3 0.2